Bond dissociation enthalpies (computed, isolated molecules, 298.15 K, some bonds left out, ±0.5 kcal/mol):

COC(=O)C(N)C#N:

{"bond": "C-O", "radicals_formed": "C[O] + N#CC(N)[C]=O", "bond_dissociation_enthalpy_kcal_per_mol": 101.4}
{"bond": "C-C", "radicals_formed": "CO[C]=O + N#C[CH]N", "bond_dissociation_enthalpy_kcal_per_mol": 73.2}
{"bond": "C-N", "radicals_formed": "COC(=O)[CH]C#N + [NH2]", "bond_dissociation_enthalpy_kcal_per_mol": 75.0}
{"bond": "C-C", "radicals_formed": "COC(=O)[CH]N + [C]#N", "bond_dissociation_enthalpy_kcal_per_mol": 95.6}
{"bond": "C-H", "radicals_formed": "[CH2]OC(=O)C(N)C#N + [H]", "bond_dissociation_enthalpy_kcal_per_mol": 100.4}
{"bond": "C-H", "radicals_formed": "COC(=O)[C](N)C#N + [H]", "bond_dissociation_enthalpy_kcal_per_mol": 73.5}
{"bond": "N-H", "radicals_formed": "COC(=O)C([NH])C#N + [H]", "bond_dissociation_enthalpy_kcal_per_mol": 103.3}

C#CC1(C)CCCNC1:

{"bond": "C-C", "radicals_formed": "[C]#C + C[C]1CCCNC1", "bond_dissociation_enthalpy_kcal_per_mol": 124.5}
{"bond": "C-C", "radicals_formed": "C#C[C]1CCCNC1 + [CH3]", "bond_dissociation_enthalpy_kcal_per_mol": 79.2}
{"bond": "C-H", "radicals_formed": "[C]#CC1(C)CCCNC1 + [H]", "bond_dissociation_enthalpy_kcal_per_mol": 132.7}
{"bond": "C-H", "radicals_formed": "C#CC1([CH2])CCCNC1 + [H]", "bond_dissociation_enthalpy_kcal_per_mol": 102.6}
{"bond": "C-H", "radicals_formed": "C#CC1(C)[CH]CCNC1 + [H]", "bond_dissociation_enthalpy_kcal_per_mol": 99.9}
{"bond": "C-H", "radicals_formed": "C#CC1(C)C[CH]CNC1 + [H]", "bond_dissociation_enthalpy_kcal_per_mol": 100.0}
{"bond": "C-H", "radicals_formed": "C#CC1(C)CC[CH]NC1 + [H]", "bond_dissociation_enthalpy_kcal_per_mol": 93.2}
{"bond": "N-H", "radicals_formed": "C#CC1(C)CCC[N]C1 + [H]", "bond_dissociation_enthalpy_kcal_per_mol": 96.7}
{"bond": "C-H", "radicals_formed": "C#CC1(C)[CH]NCCC1 + [H]", "bond_dissociation_enthalpy_kcal_per_mol": 93.2}

COCCC[N+](C)(C)[O-]:

{"bond": "C-O", "radicals_formed": "[CH3] + C[N+](C)([O-])CCC[O]", "bond_dissociation_enthalpy_kcal_per_mol": 83.7}
{"bond": "C-O", "radicals_formed": "C[O] + [CH2]CC[N+](C)(C)[O-]", "bond_dissociation_enthalpy_kcal_per_mol": 86.7}
{"bond": "C-C", "radicals_formed": "[CH2]OC + [CH2]C[N+](C)(C)[O-]", "bond_dissociation_enthalpy_kcal_per_mol": 87.3}
{"bond": "C-C", "radicals_formed": "[CH2]COC + [CH2][N+](C)(C)[O-]", "bond_dissociation_enthalpy_kcal_per_mol": 92.1}
{"bond": "C-H", "radicals_formed": "[CH2]OCCC[N+](C)(C)[O-] + [H]", "bond_dissociation_enthalpy_kcal_per_mol": 96.3}
{"bond": "C-H", "radicals_formed": "CO[CH]CC[N+](C)(C)[O-] + [H]", "bond_dissociation_enthalpy_kcal_per_mol": 95.8}
{"bond": "C-H", "radicals_formed": "COC[CH]C[N+](C)(C)[O-] + [H]", "bond_dissociation_enthalpy_kcal_per_mol": 99.3}
{"bond": "C-H", "radicals_formed": "COCC[CH][N+](C)(C)[O-] + [H]", "bond_dissociation_enthalpy_kcal_per_mol": 100.5}
{"bond": "C-H", "radicals_formed": "[CH2][N+](C)([O-])CCCOC + [H]", "bond_dissociation_enthalpy_kcal_per_mol": 102.6}

CC(C)CN=CS(C)=O:

{"bond": "C-C", "radicals_formed": "[CH3] + C[CH]CN=CS(C)=O", "bond_dissociation_enthalpy_kcal_per_mol": 89.7}
{"bond": "C-C", "radicals_formed": "C[CH]C + [CH2]N=CS(C)=O", "bond_dissociation_enthalpy_kcal_per_mol": 76.3}
{"bond": "C-S", "radicals_formed": "[CH]=NCC(C)C + C[S]=O", "bond_dissociation_enthalpy_kcal_per_mol": 49.9}
{"bond": "C-S", "radicals_formed": "CC(C)CN=C[S]=O + [CH3]", "bond_dissociation_enthalpy_kcal_per_mol": 51.0}
{"bond": "C-H", "radicals_formed": "[CH2]C(C)CN=CS(C)=O + [H]", "bond_dissociation_enthalpy_kcal_per_mol": 101.9}
{"bond": "C-H", "radicals_formed": "C[C](C)CN=CS(C)=O + [H]", "bond_dissociation_enthalpy_kcal_per_mol": 98.1}
{"bond": "C-H", "radicals_formed": "CC(C)[CH]N=CS(C)=O + [H]", "bond_dissociation_enthalpy_kcal_per_mol": 85.2}
{"bond": "C-H", "radicals_formed": "CC(C)CN=[C]S(C)=O + [H]", "bond_dissociation_enthalpy_kcal_per_mol": 94.0}
{"bond": "C-H", "radicals_formed": "[CH2]S(=O)C=NCC(C)C + [H]", "bond_dissociation_enthalpy_kcal_per_mol": 101.5}

COCc1ccncc1:

{"bond": "C-O", "radicals_formed": "[CH3] + [O]Cc1ccncc1", "bond_dissociation_enthalpy_kcal_per_mol": 83.8}
{"bond": "C-O", "radicals_formed": "C[O] + [CH2]c1ccncc1", "bond_dissociation_enthalpy_kcal_per_mol": 73.5}
{"bond": "C-C", "radicals_formed": "[CH2]OC + [c]1ccncc1", "bond_dissociation_enthalpy_kcal_per_mol": 98.5}
{"bond": "C-H", "radicals_formed": "[CH2]OCc1ccncc1 + [H]", "bond_dissociation_enthalpy_kcal_per_mol": 96.8}
{"bond": "C-H", "radicals_formed": "CO[CH]c1ccncc1 + [H]", "bond_dissociation_enthalpy_kcal_per_mol": 82.8}
{"bond": "C-H", "radicals_formed": "COCc1[c]cncc1 + [H]", "bond_dissociation_enthalpy_kcal_per_mol": 112.9}
{"bond": "C-H", "radicals_formed": "COCc1c[c]ncc1 + [H]", "bond_dissociation_enthalpy_kcal_per_mol": 107.3}

COc1cc(N)n[nH]1:

{"bond": "C-O", "radicals_formed": "[CH3] + Nc1cc([O])[nH]n1", "bond_dissociation_enthalpy_kcal_per_mol": 52.4}
{"bond": "C-O", "radicals_formed": "C[O] + Nc1c[c][nH]n1", "bond_dissociation_enthalpy_kcal_per_mol": 107.1}
{"bond": "C-N", "radicals_formed": "COc1c[c]n[nH]1 + [NH2]", "bond_dissociation_enthalpy_kcal_per_mol": 108.6}
{"bond": "C-H", "radicals_formed": "[CH2]Oc1cc(N)n[nH]1 + [H]", "bond_dissociation_enthalpy_kcal_per_mol": 98.9}
{"bond": "C-H", "radicals_formed": "COc1[c]c(N)n[nH]1 + [H]", "bond_dissociation_enthalpy_kcal_per_mol": 120.9}
{"bond": "N-H", "radicals_formed": "COc1cc([NH])n[nH]1 + [H]", "bond_dissociation_enthalpy_kcal_per_mol": 89.3}
{"bond": "N-H", "radicals_formed": "COC1=CC(N)=N[N]1 + [H]", "bond_dissociation_enthalpy_kcal_per_mol": 87.0}

SN1CCC(Cl)CC1:

{"bond": "N-S", "radicals_formed": "[SH] + ClC1CC[N]CC1", "bond_dissociation_enthalpy_kcal_per_mol": 63.1}
{"bond": "C-Cl", "radicals_formed": "SN1CC[CH]CC1 + [Cl]", "bond_dissociation_enthalpy_kcal_per_mol": 85.7}
{"bond": "S-H", "radicals_formed": "[S]N1CCC(Cl)CC1 + [H]", "bond_dissociation_enthalpy_kcal_per_mol": 70.4}
{"bond": "C-H", "radicals_formed": "SN1[CH]CC(Cl)CC1 + [H]", "bond_dissociation_enthalpy_kcal_per_mol": 93.8}
{"bond": "C-H", "radicals_formed": "SN1C[CH]C(Cl)CC1 + [H]", "bond_dissociation_enthalpy_kcal_per_mol": 99.4}
{"bond": "C-H", "radicals_formed": "SN1CC[C](Cl)CC1 + [H]", "bond_dissociation_enthalpy_kcal_per_mol": 96.8}

c1occ2c1CCC2:

{"bond": "C-H", "radicals_formed": "[c]1occ2c1CCC2 + [H]", "bond_dissociation_enthalpy_kcal_per_mol": 119.2}
{"bond": "C-H", "radicals_formed": "[CH]1CCc2cocc21 + [H]", "bond_dissociation_enthalpy_kcal_per_mol": 88.5}
{"bond": "C-H", "radicals_formed": "[CH]1Cc2cocc2C1 + [H]", "bond_dissociation_enthalpy_kcal_per_mol": 97.3}